Electron affinities of radicals, computed (isolated molecules, 298.15 K, ±2 kJ/mol)

radical,anion,electron affinity (kJ/mol)
[CH2]C(=O)NCOP(=O)(OC)OC,[CH2-]C(=O)NCOP(=O)(OC)OC,206
O=C([CH]C1CC1)N=CCl,O=C([CH-]C1CC1)N=CCl,214
COP(=O)(OC)OC[N]C(C)=O,COP(=O)(OC)OC[N-]C(C)=O,327